# Geometry and vibrations (calculated, gas phase, Å, at the energy minimum)

## C#CCCOC(=S)CCF, C7H9FOS

19
C#CCCOC(=S)CCF C7H9FOS
C 1.653 -4.338 -0.035
C 1.358 -3.247 0.380
C 0.980 -1.915 0.845
C 0.084 -1.234 -0.173
O -0.225 0.058 0.368
C -0.983 0.872 -0.358
S -1.628 0.525 -1.814
C -1.158 2.195 0.342
C -0.486 3.316 -0.419
F 0.881 3.084 -0.468
H 1.921 -5.302 -0.391
H 0.459 -1.989 1.799
H 1.872 -1.310 1.005
H -0.841 -1.786 -0.336
H 0.582 -1.109 -1.133
H -2.223 2.418 0.402
H -0.747 2.132 1.348
H -0.854 3.364 -1.442
H -0.643 4.269 0.083

Harmonic vibrations (cm^-1): 20, 53, 83, 85, 94, 188, 210, 238, 295, 337, 398, 422, 484, 571, 651, 654, 663, 735, 796, 877, 961, 981, 1028, 1066, 1088, 1091, 1108, 1215, 1238, 1248, 1280, 1309, 1313, 1341, 1377, 1420, 1428, 1468, 1489, 1513, 1518, 2182, 3059, 3067, 3072, 3073, 3102, 3125, 3132, 3137, 3465
Zero-point energy: 92.6 kcal/mol
Entropy at 298.15 K (vibrations below 60 cm^-1 counted as 60): 446.1 J/(mol K)
Rotational constants (GHz): 2.047, 0.497, 0.439

## C#CCCOC(=S)C[S@](C)=O, C7H10O2S2

21
C#CCCOC(=S)C[S@](C)=O C7H10O2S2
C -1.581 -1.227 -3.764
C -0.895 -1.636 -2.862
C -0.043 -2.111 -1.775
C 0.836 -1.017 -1.203
O -0.040 -0.071 -0.580
C 0.494 0.955 0.059
S 2.085 1.325 0.127
C -0.580 1.713 0.764
S -1.009 0.942 2.383
C 0.508 1.318 3.259
O -1.039 -0.524 2.198
H -2.191 -0.874 -4.557
H -0.656 -2.527 -0.975
H 0.604 -2.908 -2.142
H 1.515 -1.410 -0.446
H 1.418 -0.511 -1.971
H -0.288 2.739 0.965
H -1.507 1.672 0.196
H 1.354 0.864 2.748
H 0.382 0.889 4.250
H 0.630 2.398 3.328

Harmonic vibrations (cm^-1): 25, 37, 50, 67, 123, 173, 182, 218, 233, 244, 308, 328, 341, 390, 399, 507, 545, 627, 646, 658, 688, 712, 759, 841, 859, 924, 956, 982, 1041, 1060, 1092, 1117, 1142, 1225, 1245, 1262, 1287, 1336, 1346, 1378, 1417, 1446, 1452, 1467, 1473, 1504, 2182, 3046, 3058, 3066, 3082, 3104, 3126, 3153, 3160, 3161, 3466
Zero-point energy: 99.7 kcal/mol
Entropy at 298.15 K (vibrations below 60 cm^-1 counted as 60): 479.0 J/(mol K)
Rotational constants (GHz): 1.277, 0.484, 0.405

## C#CCCOC(=S)C[N+](=O)[O-], C6H7NO3S

18
C#CCCOC(=S)C[N+](=O)[O-] C6H7NO3S
C 3.885 1.546 -1.148
C 2.741 1.461 -0.781
C 1.359 1.315 -0.334
C 1.025 -0.149 -0.127
O -0.342 -0.185 0.314
C -0.905 -1.369 0.505
S -0.202 -2.824 0.375
C -2.334 -1.184 0.948
N -3.000 -0.108 0.147
O -3.000 -0.255 -1.063
O -3.503 0.820 0.756
H 4.892 1.635 -1.474
H 1.210 1.859 0.598
H 0.681 1.740 -1.074
H 1.655 -0.610 0.632
H 1.114 -0.723 -1.048
H -2.897 -2.096 0.786
H -2.377 -0.873 1.987

Harmonic vibrations (cm^-1): 17, 43, 49, 75, 84, 123, 200, 233, 264, 335, 366, 414, 480, 534, 578, 641, 653, 667, 736, 796, 842, 938, 967, 985, 1061, 1087, 1092, 1209, 1235, 1240, 1309, 1312, 1322, 1380, 1406, 1427, 1464, 1490, 1513, 1621, 2183, 3061, 3073, 3104, 3112, 3134, 3190, 3463
Zero-point energy: 80.8 kcal/mol
Entropy at 298.15 K (vibrations below 60 cm^-1 counted as 60): 461.3 J/(mol K)
Rotational constants (GHz): 1.342, 0.516, 0.401

## C#CCCOC(=S)Cc1ccc(Cl)cc1, C12H11ClOS

26
C#CCCOC(=S)Cc1ccc(Cl)cc1 C12H11ClOS
C 1.528 -1.489 2.471
C 1.065 -2.311 1.723
C 0.514 -3.287 0.785
C 0.391 -2.729 -0.619
O -0.549 -1.652 -0.551
C -0.756 -0.922 -1.644
S -0.095 -1.193 -3.108
C -1.665 0.234 -1.313
C -0.893 1.303 -0.578
C -0.655 1.197 0.791
C 0.085 2.163 1.460
C 0.592 3.242 0.748
Cl 1.510 4.453 1.578
C 0.374 3.366 -0.617
C -0.367 2.390 -1.273
H 1.940 -0.767 3.132
H 1.160 -4.165 0.748
H -0.465 -3.619 1.130
H 0.022 -3.479 -1.317
H 1.341 -2.346 -0.989
H -2.478 -0.137 -0.687
H -2.075 0.628 -2.238
H -1.037 0.347 1.339
H 0.267 2.086 2.522
H 0.779 4.211 -1.153
H -0.534 2.475 -2.338

Harmonic vibrations (cm^-1): 9, 31, 38, 47, 66, 119, 158, 181, 224, 227, 292, 314, 334, 349, 386, 409, 414, 495, 526, 565, 624, 643, 651, 657, 688, 726, 771, 822, 838, 851, 856, 883, 957, 963, 980, 1036, 1038, 1064, 1096, 1119, 1122, 1157, 1198, 1221, 1239, 1250, 1281, 1305, 1313, 1332, 1357, 1376, 1413, 1440, 1474, 1481, 1508, 1530, 1623, 1646, 2182, 3056, 3065, 3066, 3100, 3124, 3146, 3184, 3192, 3211, 3214, 3462
Zero-point energy: 124.0 kcal/mol
Entropy at 298.15 K (vibrations below 60 cm^-1 counted as 60): 517.9 J/(mol K)
Rotational constants (GHz): 0.671, 0.284, 0.219

## C#CCCOC(C)=S, C6H8OS

16
C#CCCOC(C)=S C6H8OS
C 2.722 2.454 1.583
C 2.155 1.752 0.785
C 1.435 0.891 -0.150
C 0.178 0.338 0.496
O -0.437 -0.498 -0.491
C -1.578 -1.112 -0.176
C -2.048 -1.929 -1.340
S -2.345 -0.993 1.256
H 3.230 3.072 2.280
H 1.168 1.455 -1.043
H 2.076 0.067 -0.463
H 0.405 -0.254 1.381
H -0.512 1.129 0.783
H -2.978 -2.429 -1.100
H -2.184 -1.280 -2.204
H -1.285 -2.664 -1.596

Harmonic vibrations (cm^-1): 60, 80, 88, 95, 198, 210, 288, 336, 394, 474, 531, 582, 652, 662, 749, 796, 954, 991, 1039, 1080, 1088, 1098, 1237, 1262, 1308, 1312, 1316, 1405, 1420, 1486, 1488, 1489, 1515, 2183, 3052, 3059, 3072, 3101, 3121, 3130, 3182, 3464
Zero-point energy: 78.7 kcal/mol
Entropy at 298.15 K (vibrations below 60 cm^-1 counted as 60): 406.7 J/(mol K)
Rotational constants (GHz): 4.084, 0.738, 0.632

## C#CCOC(=S)CCC#N, C7H7NOS

17
C#CCOC(=S)CCC#N C7H7NOS
C -3.659 1.480 0.818
C -2.460 1.546 0.733
C -1.014 1.656 0.621
O -0.475 0.322 0.621
C 0.841 0.199 0.494
S 1.913 1.421 0.384
C 1.221 -1.258 0.424
C 1.780 -1.615 -0.958
C 0.799 -1.371 -2.016
N 0.004 -1.163 -2.828
H -4.716 1.415 0.884
H -0.721 2.151 -0.304
H -0.586 2.212 1.454
H 1.995 -1.451 1.165
H 0.347 -1.865 0.650
H 2.665 -1.013 -1.160
H 2.067 -2.665 -0.983

Harmonic vibrations (cm^-1): 14, 54, 61, 113, 168, 170, 240, 270, 317, 344, 375, 499, 526, 532, 648, 660, 692, 748, 834, 929, 984, 991, 1017, 1020, 1072, 1181, 1238, 1250, 1261, 1329, 1368, 1379, 1407, 1477, 1484, 1490, 2192, 2300, 3065, 3073, 3078, 3112, 3124, 3140, 3464
Zero-point energy: 78.2 kcal/mol
Entropy at 298.15 K (vibrations below 60 cm^-1 counted as 60): 436.0 J/(mol K)
Rotational constants (GHz): 1.455, 0.755, 0.576